Conformers of C[S@@](=O)[C@H]1C(=O)NC(=O)[C@@H]1c1cccs1 (computed, gas phase, atoms numbered as in the SMILES, hydrogens last, from a machine-learned potential, ±0.1 kcal/mol)

| conformer | shape | ΔE (kcal/mol) |
| --- | --- | --- |
| 1 | C1-S2-C4-C5 168°; C8-C10-C11-C12 105° | 0.00 |
| 2 | C1-S2-C4-C5 80°; C8-C10-C11-C12 130° | 0.64 |
| 3 | C1-S2-C4-C5 80°; C8-C10-C11-C12 -84° | 1.11 |
| 4 | C1-S2-C4-C5 172°; C8-C10-C11-C12 -37° | 1.34 |
| 5 | C1-S2-C4-C5 -43°; C8-C10-C11-C12 112° | 4.58 |